Calculated geometry (isolated molecules, Å, at the energy minimum)

CC(=O)N[C@H]1CCC[C@]2(S)C[C@@H](O)[C@H]12, C10H17NO2S

31
CC(=O)N[C@H]1CCC[C@]2(S)C[C@@H](O)[C@H]12 C10H17NO2S
H -1.3183 -2.2747 0.5312
H 2.0994 1.2336 0.9727
C 1.4940 0.7473 -1.0010
N -1.3237 -1.2783 0.6566
C -0.0553 -0.5647 0.6339
O -2.5721 0.5720 0.9613
C -2.5033 -0.6441 0.8199
C -0.1927 1.9046 -0.3430
H 1.0241 -2.0903 -0.3881
H 0.7136 2.3703 -2.2475
C 1.0877 -1.5700 0.5707
C 1.0316 2.2041 -1.2198
H 1.1917 0.1101 -3.2618
H -4.2042 -1.4283 1.8111
C 2.4422 0.5676 0.1775
H 2.7756 -0.8742 1.7347
S 2.1997 -0.1375 -2.4179
H -0.0196 2.1743 0.7038
H -2.0822 2.0571 -0.2553
C 2.4561 -0.8801 0.6920
H 1.7131 2.9946 -0.9107
C 0.0504 0.3930 -0.5483
H 0.9750 -2.3161 1.3595
O -1.3934 2.4481 -0.8086
C -3.7356 -1.5111 0.8329
H 3.4494 0.8922 -0.0877
H -4.4356 -1.1268 0.0952
H 0.0108 0.0132 1.5610
H -0.5463 0.0355 -1.3889
H -3.5252 -2.5575 0.6233
H 3.1930 -1.4640 0.1413

Rotational constants (GHz): 0.937, 0.450, 0.368

CC(=O)CNC(=O)c1cccc(C(C)(C)C)c1, C14H19NO2

36
CC(=O)CNC(=O)c1cccc(C(C)(C)C)c1 C14H19NO2
C -0.7168 0.2546 -3.8489
C -1.5645 -0.8079 3.6540
C 0.8352 0.2604 -1.8991
C -0.1205 0.1663 -0.8846
O 0.3214 -1.0659 5.0751
C 0.4766 0.9664 -3.2020
H 3.3410 -1.4033 -0.3115
H -0.1674 2.9359 -3.8258
C 1.4105 -1.0345 0.5357
H -2.4364 -0.1974 6.2308
H 1.6399 -1.5607 1.4521
C 2.0862 -0.3109 -1.6651
H 0.9317 2.9492 -2.4397
C 1.6355 0.9652 -4.1953
C -0.8853 -0.9911 4.9920
O -2.1103 -0.2751 1.0415
H 2.5070 1.4856 -3.7970
C -0.9455 -0.5025 1.3367
H 1.9312 -0.0488 -4.4662
C 0.1547 -0.4635 0.3236
C 2.3690 -0.9551 -0.4626
H 1.3290 1.4781 -5.1071
H -2.4327 -1.9479 6.1029
H -0.4679 -0.7814 -4.0802
H 2.8552 -0.2670 -2.4217
H -2.1352 0.1255 3.6677
N -0.5864 -0.8062 2.6073
H -1.5857 0.2547 -3.1926
C -1.7886 -1.0728 6.1892
H -0.7553 2.4785 -2.2261
H -1.1954 -1.1409 7.0948
H 0.3759 -0.8417 2.8991
H -2.2993 -1.6044 3.5113
C 0.0974 2.4205 -2.9013
H -1.1113 0.5808 -1.0100
H -0.9930 0.7574 -4.7769

Rotational constants (GHz): 1.239, 0.184, 0.168

N=C(COc1ccccc1)OCN, C9H12N2O2

25
N=C(COc1ccccc1)OCN C9H12N2O2
C -1.2514 0.9761 -0.7029
C 1.3733 -0.7161 1.1664
O -0.1816 0.7036 0.1004
H 4.3917 -2.2146 0.8461
H -2.9133 3.7488 -1.6945
H 0.4565 -1.0914 -0.7146
N 1.9542 0.2469 1.7480
C -3.0641 0.4058 -2.1728
O 1.7583 -1.9937 1.2950
H 1.4772 1.1108 1.5090
H 2.6520 -1.7184 3.1319
H 4.1454 -0.7728 1.6155
H -0.9975 3.0547 -0.2832
H 2.8809 -3.2960 2.3233
C 0.1841 -0.6466 0.2460
H -0.6311 -1.2336 0.6767
N 4.1405 -1.7770 1.7196
H -1.7420 -1.0383 -1.3010
C -1.9872 0.0092 -1.3794
C 2.8827 -2.2187 2.1960
H -3.6347 -0.3487 -2.6954
C -2.6584 2.7020 -1.6103
C -1.5870 2.3249 -0.8190
C -3.4059 1.7433 -2.2929
H -4.2428 2.0398 -2.9077

Rotational constants (GHz): 3.045, 0.296, 0.275

CC(=O)Nc1cscn1, C5H6N2OS

15
CC(=O)Nc1cscn1 C5H6N2OS
H -1.6188 2.0866 1.5016
C -2.1993 1.2230 1.1853
H -2.9425 1.5440 0.4575
H -2.7245 0.8028 2.0380
O -1.7742 -0.9878 0.3778
C 0.8567 -0.2900 -0.4050
S 2.2175 -2.1123 -1.4653
C -1.3566 0.1390 0.5627
C 2.8640 -0.5466 -1.2326
N -0.0950 0.5235 0.2039
H 3.8700 -0.3034 -1.5336
H 0.2074 1.4652 0.3808
C 0.7418 -1.6041 -0.7611
H -0.1053 -2.2510 -0.6377
N 2.0588 0.3112 -0.6723

Rotational constants (GHz): 4.187, 0.797, 0.672

c1ccc(CS[C@H]2OCC[C@@H]3CNCS[C@H]32)cc1, C14H19NOS2

37
c1ccc(CS[C@H]2OCC[C@@H]3CNCS[C@H]32)cc1 C14H19NOS2
C -0.8071 0.9083 0.8997
C -0.5365 -0.4133 2.9817
H 1.2281 -0.0809 -5.3872
C 0.0903 -1.7458 -4.6461
C 0.2577 -1.4145 2.1670
H -0.4582 -1.8850 -5.5669
H -1.0159 2.0034 4.1769
C 1.0388 -0.7308 -4.5445
H 0.3611 -3.0279 -1.5179
H 0.6183 1.3187 2.4389
H -1.7132 4.4455 0.8977
C -0.4218 0.9827 2.3757
H 2.1395 -2.0361 -0.3239
N -1.3201 3.3359 2.6154
H -0.8873 -3.3623 -3.6284
H 1.3251 -1.1790 2.2135
C -0.0312 -0.1774 0.1577
C 1.5096 -1.3821 -2.2645
H -1.8625 0.6201 0.8338
C 2.2496 -1.1727 -0.9771
H -0.4036 3.7511 2.7278
H 0.1053 -2.4318 2.5198
S -0.6239 2.5112 0.0704
C 1.7401 -0.5491 -3.3606
O -0.1673 -1.4225 0.8063
H -2.3431 1.6053 3.0981
H 2.4644 0.2509 -3.2761
S 1.7113 0.3126 -0.0748
H 3.3118 -1.0081 -1.1553
C -1.7129 3.4112 1.2331
H -2.7234 3.0124 1.1343
C -1.3120 1.9725 3.1273
H -0.1764 -0.4091 4.0133
H -1.5867 -0.7182 2.9996
C -0.1496 -2.5753 -3.5584
C 0.5569 -2.3927 -2.3721
H -0.4552 -0.3271 -0.8343

Rotational constants (GHz): 0.669, 0.213, 0.188

CC#CNC(=S)NC, C5H8N2S

16
CC#CNC(=S)NC C5H8N2S
H -0.9855 0.4696 3.5255
N -0.3775 -0.4059 -1.2673
H 0.4663 1.4010 3.8817
C 0.4048 0.6197 1.9386
H -0.9113 -0.0434 -3.2595
H -2.2454 -0.3905 -2.1363
H 2.5854 -0.5049 -0.1204
C -1.2271 -0.6489 -2.4124
C 0.9382 -0.6382 -1.2857
S 1.7763 -1.2411 -2.5834
H -0.7889 2.0968 2.8629
C -0.2674 1.1741 3.1105
N 1.5947 -0.3354 -0.1100
H -0.7766 -0.0268 -0.4239
C 0.9944 0.1688 0.9870
H -1.1802 -1.6950 -2.7073

Rotational constants (GHz): 3.507, 0.835, 0.680